## Reaction enthalpies from bond strengths, computed (gas phase, 298.15 K, bond dissociation enthalpies in kJ/mol, machine-learned potential, ±2 kJ/mol)

N#Cc1cnc(F)nc1 + [H][H] → C#N + Fc1ncccn1: ΔH -21.0 kJ/mol
  broken: C-C in N#Cc1cnc(F)nc1 557.8, H-H in [H][H] 435.4
  formed: C-H in C#N 528.3, C-H in Fc1ncccn1 485.9

CCC(=O)COC(C)=O + BrBr → Br + CC(=O)OCC(=O)CCBr: ΔH -41.7 kJ/mol
  broken: H-C in CCC(=O)COC(C)=O 426.0, Br-Br in BrBr 192.5
  formed: H-Br in Br 364.7, C-Br in CC(=O)OCC(=O)CCBr 295.5